Conformers, computed (isolated molecules, atoms numbered as in the SMILES, hydrogens last, ±0.4 kJ/mol)

**N#CC[C@H](C=O)/C=C\C(=O)O**

conformer	shape	energy above the lowest (kJ/mol)
1	C2-C3-C4-C5 -178°; C3-C4-C5-O6 -2°; C3-C4-C7-C8 -155°; C7-C8-C9-O10 -13°; C8-C9-O11-H18 -180°	0.0
2	C2-C3-C4-C5 72°; C3-C4-C5-O6 8°; C3-C4-C7-C8 -154°; C7-C8-C9-O10 -8°; C8-C9-O11-H18 180°	1.6
3	C2-C3-C4-C5 68°; C3-C4-C5-O6 -135°; C3-C4-C7-C8 -81°; C7-C8-C9-O10 9°; C8-C9-O11-H18 -180°	4.9
4	C2-C3-C4-C5 -56°; C3-C4-C5-O6 -121°; C3-C4-C7-C8 -80°; C7-C8-C9-O10 8°; C8-C9-O11-H18 -180°	5.5
5	C2-C3-C4-C5 -178°; C3-C4-C5-O6 0°; C3-C4-C7-C8 -155°; C7-C8-C9-O10 172°; C8-C9-O11-H18 179°	9.5

**N#CC[C@H](C=O)/C=C/C(F)F**

conformer	shape	energy above the lowest (kJ/mol)
1	C2-C3-C4-C5 72°; C3-C4-C5-O6 6°; C3-C4-C7-C8 -129°; C7-C8-C9-F10 -122°	0.0
2	C2-C3-C4-C5 -170°; C3-C4-C5-O6 4°; C3-C4-C7-C8 3°; C7-C8-C9-F10 -125°	0.7
3	C2-C3-C4-C5 -171°; C3-C4-C5-O6 -2°; C3-C4-C7-C8 -118°; C7-C8-C9-F10 -123°	1.9
4	C2-C3-C4-C5 -69°; C3-C4-C5-O6 -16°; C3-C4-C7-C8 -127°; C7-C8-C9-F10 -120°	2.1
5	C2-C3-C4-C5 67°; C3-C4-C5-O6 12°; C3-C4-C7-C8 -5°; C7-C8-C9-F10 125°	4.7

**N#CC[C@H](C=O)/C=C\C(F)F**

conformer	shape	energy above the lowest (kJ/mol)
1	C2-C3-C4-C5 -176°; C3-C4-C5-O6 -6°; C3-C4-C7-C8 -139°; C7-C8-C9-F10 -174°	0.0
2	C2-C3-C4-C5 -180°; C3-C4-C5-O6 -5°; C3-C4-C7-C8 -142°; C7-C8-C9-F10 -55°	3.6
3	C2-C3-C4-C5 71°; C3-C4-C5-O6 7°; C3-C4-C7-C8 -147°; C7-C8-C9-F10 -26°	4.7
4	C2-C3-C4-C5 71°; C3-C4-C5-O6 9°; C3-C4-C7-C8 -107°; C7-C8-C9-F10 174°	7.0
5	C2-C3-C4-C5 -66°; C3-C4-C5-O6 -17°; C3-C4-C7-C8 -109°; C7-C8-C9-F10 61°	9.0